## Computed bond dissociation enthalpies of COC(=O)C(O)(C#N)CCC(=O)O (isolated molecules, 298.15 K, machine-learned potential, ±0.02 eV)

bond: radicals formed | bond dissociation enthalpy (eV)
C-O: [CH3] + N#CC(O)(CCC(=O)O)C([O])=O | 4.001
C-O: C[O] + N#CC(O)([C]=O)CCC(=O)O | 4.503
C-C: CO[C]=O + N#C[C](O)CCC(=O)O | 3.286
C-O: COC(=O)[C](C#N)CCC(=O)O + [OH] | 3.609
C-C: COC(=O)[C](O)CCC(=O)O + [C]#N | 4.343
C-C: COC(=O)[C](O)C#N + [CH2]CC(=O)O | 3.131
C-C: [CH2]C(O)(C#N)C(=O)OC + [CH2]C(=O)O | 3.885
C-C: [CH2]CC(O)(C#N)C(=O)OC + O=[C]O | 4.050
C-O: COC(=O)C(O)(C#N)CC[C]=O + [OH] | 4.786
C-H: [CH2]OC(=O)C(O)(C#N)CCC(=O)O + [H] | 4.397
O-H: COC(=O)C([O])(C#N)CCC(=O)O + [H] | 4.858
C-H: COC(=O)C(O)(C#N)[CH]CC(=O)O + [H] | 4.445
C-H: COC(=O)C(O)(C#N)C[CH]C(=O)O + [H] | 4.110
O-H: COC(=O)C(O)(C#N)CCC([O])=O + [H] | 4.810